Calculated isomers (isolated molecules, 298.15 K)

C14H19NO2S (±0.03 eV)

| isomer | enthalpy above the lowest of these (eV) |
| --- | --- |
| CC(C)(C)COC(=O)c1cc(N)c2c(c1)CCS2 | 0.000 |
| CCCC/C(=C/CO)c1ccc(C(N)=O)c(S)c1 | 0.993 |
| O=S(=O)(C[C@@]12CCC[C@@H]1CCC2)c1ccccn1 | 1.398 |
| O=S(=O)(Nc1ccccc1)[C@H]1C[C@@H]2CCCC[C@@H]21 | 1.635 |

C5H7NO3S (±0.009 eV)

| isomer | enthalpy above the lowest of these (eV) |
| --- | --- |
| NC(=O)[C@H]1C[C@H](S)OC1=O | 0.000 |
| NC(=O)[C@H]1C[C@@H](S)OC1=O | 0.008 |

C5H8O2 (±0.014 eV)

| isomer | enthalpy above the lowest of these (eV) |
| --- | --- |
| C/C=C/CC(=O)O | 0.000 |
| carboxymethylcyclopropane (O=C(O)CC1CC1) | 0.352 |
| C=CC(=O)CCO | 0.858 |
| C=CCC(=O)CO | 0.940 |
| CC(=O)[C@H]1O[C@@H]1C | 1.191 |

C10H12O2 (±0.02 eV)

| isomer | enthalpy above the lowest of these (eV) |
| --- | --- |
| CCc1cc(C(=O)O)ccc1C | 0.000 |
| OC1(O)CCc2ccccc2C1 | 0.322 |
| CC(=O)c1ccccc1CCO | 0.983 |
| CCc1cccc(OC)c1C=O | 1.553 |

C11H16N2O (±0.03 eV)

| isomer | enthalpy above the lowest of these (eV) |
| --- | --- |
| CC(=O)Nc1ccc(CC(C)C)cn1 | 0.000 |
| CCCN(C)c1cccc(C(N)=O)c1 | 0.509 |
| CCc1ccc(N(C)C)cc1C(N)=O | 0.576 |
| C[C@H](O)[C@H]1Cc2cccc(CN)c2N1 | 0.627 |
| c1cnc(OCC2CCCCC2)nc1 | 0.798 |
| c1cc(COC2CCCCC2)ncn1 | 1.158 |
| Cc1ccc(OC[C@H]2CCNC2)nc1 | 1.285 |
| C[C@H](CC=O)c1cc(N(C)C)ccn1 | 1.358 |
| c1cncc(OCN2CCCCC2)c1 | 1.539 |
| C#C[C@H]1CNC[C@@H]2CCC[C@@]21C(N)=O | 2.012 |
| CC(C)OCc1cnnc2c1CCC2 | 2.070 |
| c1noc2c1C[C@H]1CCNCC[C@@H]1C2 | 2.322 |

C12H11ClN2O3 (±0.03 eV)

| isomer | enthalpy above the lowest of these (eV) |
| --- | --- |
| CC(=O)N[C@H]1C(=O)NC(=O)[C@H]1c1ccc(Cl)cc1 | 0.000 |
| CCOc1cc(/C=C/[N+](=O)[O-])c(C)c(Cl)c1C#N | 5.207 |

C15H18NP (±0.03 eV)

| isomer | enthalpy above the lowest of these (eV) |
| --- | --- |
| CP(C)c1cccc(Cc2ccc(N)cc2)c1 | 0.000 |
| CP(C)c1cc2c(c3ccccc13)CNCC2 | 0.026 |

C17H28N2O2 (±0.013 eV)

| isomer | enthalpy above the lowest of these (eV) |
| --- | --- |
| N#C[C@]12CCCC[C@H](CCO)[C@H]1[C@@H]1C[C@@H]1NCC[C@@H]2CO | 0.000 |
| N#C[C@]12CCCC[C@H](CCO)[C@H]1[C@H]1C[C@H]1NCC[C@@H]2CO | 0.402 |
| N#C[C@]12CCCC[C@@H](CCO)[C@H]1[C@H]1C[C@H]1NCC[C@H]2CO | 0.675 |
| N#C[C@]12CCCC[C@H](CCO)[C@@H]1[C@@H]1C[C@H]1NCC[C@@H]2CO | 0.862 |